Effects of one substituent, calculated (gas phase, 298.15 K, machine-learned potential, ±0.5 kcal/mol):

**Bond dissociation enthalpy**

substituent: molecule; product; bond dissociation enthalpy (kcal/mol)
- 4-nitrophenyl: N#CCc1ccc([N+](=O)[O-])cc1; N#C[CH]c1ccc([N+](=O)[O-])cc1 + [H]; 81.9
- 4-cyanophenyl: N#CCc1ccc(C#N)cc1; N#C[CH]c1ccc(C#N)cc1 + [H]; 81.6
- hydroxymethyl: N#CCCO; N#C[CH]CO + [H]; 94.8
- 4-fluorophenyl: N#CCc1ccc(F)cc1; N#C[CH]c1ccc(F)cc1 + [H]; 81.6
- cyclobutyl: cyanomethylcyclobutane, N#CCC1CCC1; N#C[CH]C1CCC1 + [H]; 92.2
- cyano: N#CCC#N; N#C[CH]C#N + [H]; 88.5
- mercapto: N#CCS; N#C[CH]S + [H]; 85.9
- formyl: N#CCC=O; N#C[CH]C=O + [H]; 88.3
- difluoromethyl: N#CCC(F)F; N#C[CH]C(F)F + [H]; 96.1
- methoxymethyl: COCCC#N; COC[CH]C#N + [H]; 94.3
- fluoromethyl: N#CCCF; N#C[CH]CF + [H]; 94.7
- methylsulfonyl: CS(=O)(=O)CC#N; CS(=O)(=O)[CH]C#N + [H]; 96.0

- dimethylamino: CN(C)C1CN(S)CCO1; CN(C)[C]1CN(S)CCO1 + [H]; 94.0
- ethyl: CCC1CN(S)CCO1; CC[C]1CN(S)CCO1 + [H]; 96.3
- benzyl: SN1CCOC(Cc2ccccc2)C1; SN1CCO[C](Cc2ccccc2)C1 + [H]; 94.5
- hydroxymethyl: OCC1CN(S)CCO1; OC[C]1CN(S)CCO1 + [H]; 96.9
- methylthio: CSC1CN(S)CCO1; CS[C]1CN(S)CCO1 + [H]; 92.5
- tert-butyl: CC(C)(C)C1CN(S)CCO1; CC(C)(C)[C]1CN(S)CCO1 + [H]; 96.1
- vinyl: C=CC1CN(S)CCO1; C=C[C]1CN(S)CCO1 + [H]; 82.7
- cyano: N#CC1CN(S)CCO1; N#C[C]1CN(S)CCO1 + [H]; 89.1
- acetoxy: CC(=O)OC1CN(S)CCO1; CC(=O)O[C]1CN(S)CCO1 + [H]; 98.8
- fluoro: FC1CN(S)CCO1; F[C]1CN(S)CCO1 + [H]; 100.4
- mercapto: SC1CN(S)CCO1; S[C]1CN(S)CCO1 + [H]; 91.4
- cyclopropyl: SN1CCOC(C2CC2)C1; SN1CCO[C](C2CC2)C1 + [H]; 94.7

**Hydrogenation of the C=O bond with [H][H]**

substituent: molecule; product; reaction enthalpy (kcal/mol)
- ethyl: CCc1cccc(C(=O)CC(N)=O)c1; CCc1cccc(C(O)CC(N)=O)c1; -14.3
- H: NC(=O)CC(=O)c1ccccc1; NC(=O)CC(O)c1ccccc1; -14.7
- isopropyl: CC(C)c1cccc(C(=O)CC(N)=O)c1; CC(C)c1cccc(C(O)CC(N)=O)c1; -13.9
- chloro: NC(=O)CC(=O)c1cccc(Cl)c1; NC(=O)CC(O)c1cccc(Cl)c1; -15.6
- hydroxymethyl: NC(=O)CC(=O)c1cccc(CO)c1; NC(=O)CC(O)c1cccc(CO)c1; -14.8
- tert-butyl: CC(C)(C)c1cccc(C(=O)CC(N)=O)c1; CC(C)(C)c1cccc(C(O)CC(N)=O)c1; -13.7
- fluoro: NC(=O)CC(=O)c1cccc(F)c1; NC(=O)CC(O)c1cccc(F)c1; -15.3
- amino: NC(=O)CC(=O)c1cccc(N)c1; NC(=O)CC(O)c1cccc(N)c1; -14.5
- methyl: Cc1cccc(C(=O)CC(N)=O)c1; Cc1cccc(C(O)CC(N)=O)c1; -14.4
- hydroxy: NC(=O)CC(=O)c1cccc(O)c1; NC(=O)CC(O)c1cccc(O)c1; -15.0
- cyano: N#Cc1cccc(C(=O)CC(N)=O)c1; N#Cc1cccc(C(O)CC(N)=O)c1; -16.5
- mercapto: NC(=O)CC(=O)c1cccc(S)c1; NC(=O)CC(O)c1cccc(S)c1; -14.9